Calculated bond strengths (gas phase, 298.15 K, machine-learned potential, ±2 kJ/mol)

**COC(=O)c1ccc(CN)s1**

{"bond": "C-H", "radicals_formed": "COC(=O)c1[c]cc(CN)s1 + hydrogen atom ([H])", "bond_dissociation_enthalpy_kj_per_mol": 487.4}
{"bond": "C-H", "radicals_formed": "COC(=O)c1c[c]c(CN)s1 + hydrogen atom ([H])", "bond_dissociation_enthalpy_kj_per_mol": 483.9}
{"bond": "C-C", "radicals_formed": "CO[C]=O + NCc1cc[c]s1", "bond_dissociation_enthalpy_kj_per_mol": 470.0}
{"bond": "N-H", "radicals_formed": "COC(=O)c1ccc(C[NH])s1 + hydrogen atom ([H])", "bond_dissociation_enthalpy_kj_per_mol": 423.3}
{"bond": "C-C", "radicals_formed": "COC(=O)c1cc[c]s1 + [CH2]N", "bond_dissociation_enthalpy_kj_per_mol": 418.9}
{"bond": "C-H", "radicals_formed": "[CH2]OC(=O)c1ccc(CN)s1 + hydrogen atom ([H])", "bond_dissociation_enthalpy_kj_per_mol": 415.2}
{"bond": "C-O", "radicals_formed": "methoxy radical (C[O]) + NCc1ccc([C]=O)s1", "bond_dissociation_enthalpy_kj_per_mol": 412.9}
{"bond": "C-O", "radicals_formed": "methyl radical ([CH3]) + NCc1ccc(C([O])=O)s1", "bond_dissociation_enthalpy_kj_per_mol": 370.2}
{"bond": "C-H", "radicals_formed": "COC(=O)c1ccc([CH]N)s1 + hydrogen atom ([H])", "bond_dissociation_enthalpy_kj_per_mol": 324.6}
{"bond": "C-N", "radicals_formed": "[CH2]c1ccc(C(=O)OC)s1 + amino radical ([NH2])", "bond_dissociation_enthalpy_kj_per_mol": 291.7}

**COC(=O)c1ccc(Cc2ccccc2)s1**

{"bond": "C-H", "radicals_formed": "COC(=O)c1[c]cc(Cc2ccccc2)s1 + hydrogen atom ([H])", "bond_dissociation_enthalpy_kj_per_mol": 487.6}
{"bond": "C-H", "radicals_formed": "COC(=O)c1c[c]c(Cc2ccccc2)s1 + hydrogen atom ([H])", "bond_dissociation_enthalpy_kj_per_mol": 484.9}
{"bond": "C-H", "radicals_formed": "COC(=O)c1ccc(Cc2cc[c]cc2)s1 + hydrogen atom ([H])", "bond_dissociation_enthalpy_kj_per_mol": 472.6}
{"bond": "C-H", "radicals_formed": "COC(=O)c1ccc(Cc2[c]cccc2)s1 + hydrogen atom ([H])", "bond_dissociation_enthalpy_kj_per_mol": 472.2}
{"bond": "C-H", "radicals_formed": "COC(=O)c1ccc(Cc2c[c]ccc2)s1 + hydrogen atom ([H])", "bond_dissociation_enthalpy_kj_per_mol": 471.5}
{"bond": "C-C", "radicals_formed": "CO[C]=O + [c]1ccc(Cc2ccccc2)s1", "bond_dissociation_enthalpy_kj_per_mol": 471.5}
{"bond": "C-H", "radicals_formed": "[CH2]OC(=O)c1ccc(Cc2ccccc2)s1 + hydrogen atom ([H])", "bond_dissociation_enthalpy_kj_per_mol": 414.9}
{"bond": "C-O", "radicals_formed": "methoxy radical (C[O]) + O=[C]c1ccc(Cc2ccccc2)s1", "bond_dissociation_enthalpy_kj_per_mol": 413.8}
{"bond": "C-C", "radicals_formed": "COC(=O)c1cc[c]s1 + benzyl radical ([CH2]c1ccccc1)", "bond_dissociation_enthalpy_kj_per_mol": 400.0}
{"bond": "C-O", "radicals_formed": "methyl radical ([CH3]) + [O]C(=O)c1ccc(Cc2ccccc2)s1", "bond_dissociation_enthalpy_kj_per_mol": 368.9}
{"bond": "C-C", "radicals_formed": "[CH2]c1ccc(C(=O)OC)s1 + phenyl radical ([c]1ccccc1)", "bond_dissociation_enthalpy_kj_per_mol": 364.5}
{"bond": "C-H", "radicals_formed": "COC(=O)c1ccc([CH]c2ccccc2)s1 + hydrogen atom ([H])", "bond_dissociation_enthalpy_kj_per_mol": 334.2}